Distorted molecules: calculated positions (bohr) and forces (hartree/bohr, ±0.00018); atoms in the order of the SMILES, hydrogens last

O=C(/C=C\[C@H](O)C(F)(F)F)c1ccc(Cl)cc1

Energy above the relaxed shape: 0.1642 hartree

{"atoms": ["O", "C", "C", "C", "C", "O", "C", "F", "F", "F", "C", "C", "C", "C", "Cl", "C", "C", "H", "H", "H", "H", "H", "H", "H", "H"],
 "positions": [[1.58, 2.293, 1.433], [-0.26, 0.99, 0.28], [0.189, 0.485, -2.29], [2.399, 0.405, -3.236], [4.979, 0.378, -1.787], [5.551, 3.181, -1.482], [6.924, -0.489, -3.666], [9.383, -0.262, -2.297], [6.524, -3.038, -4.033], [7.323, 0.554, -5.593], [-2.639, 0.285, 1.366], [-4.107, -1.487, 0.553], [-6.388, -2.37, 1.662], [-6.931, -1.313, 4.044], [-9.511, -2.289, 5.628], [-5.354, 0.734, 5.099], [-3.147, 1.231, 4.02], [-1.38, 0.206, -3.577], [2.682, -0.245, -5.437], [4.969, -0.754, -0.226], [4.58, 3.832, -0.32], [-3.525, -2.38, -1.355], [-7.343, -3.892, 0.927], [-5.734, 1.211, 6.954], [-2.079, 2.459, 4.616]],
 "forces": [[-0.0885, -0.0555, -0.0232], [0.0805, 0.069, 0.0496], [-0.0681, -0.0037, -0.0157], [0.1119, -0.0516, -0.0778], [-0.0361, 0.1075, -0.0766], [0.0836, -0.0943, -0.0908], [0.0477, -0.0881, 0.1728], [-0.0452, -0.0157, -0.0194], [0.0057, 0.0198, -0.0008], [0.006, 0.0738, -0.138], [0.0376, 0.0658, 0.1224], [-0.0475, -0.0838, -0.0943], [0.0406, 0.0506, 0.053], [0.0244, 0.0203, -0.032], [-0.0134, -0.0037, 0.0114], [-0.0324, -0.0711, -0.018], [-0.0843, -0.1043, -0.1346], [-0.0023, 0.0014, 0.0039], [-0.013, 0.0246, 0.0563], [0.004, -0.0221, 0.0463], [-0.0784, 0.0359, 0.0876], [-0.0148, 0.0113, 0.0325], [-0.0235, -0.0284, -0.0153], [-0.0109, 0.0181, 0.0329], [0.1165, 0.1242, 0.0679]]}

C#C[C@H]1C(=O)NC(=O)[C@H]1C(C)(C)C

Energy above the relaxed shape: 0.3415 hartree

{"atoms": ["C", "C", "C", "C", "O", "N", "C", "O", "C", "C", "C", "C", "C", "H", "H", "H", "H", "H", "H", "H", "H", "H", "H", "H", "H", "H"],
 "positions": [[-2.604, 4.234, 3.119], [-2.021, 3.55, 1.037], [-1.001, 2.735, -1.434], [1.021, 4.438, -2.152], [0.869, 7.011, -2.909], [3.494, 3.731, -1.525], [3.501, 0.821, -0.848], [5.035, -0.204, -0.274], [0.539, 0.05, -1.322], [0.009, -1.963, 0.339], [1.042, -4.561, -0.667], [0.134, -1.564, 2.964], [-3.172, -2.151, -0.051], [-4.119, 4.896, 4.423], [-2.476, 2.568, -2.728], [5.313, 4.581, -1.572], [0.717, -0.347, -3.118], [0.724, -4.925, -2.753], [0.447, -5.947, 0.173], [3.05, -4.242, -0.34], [-0.699, -0.226, 3.713], [2.202, -1.513, 3.541], [-0.287, -3.372, 4.019], [-4.137, -0.987, 0.533], [-3.751, -4.253, 0.856], [-3.587, -2.627, -2.003]],
 "forces": [[-0.0498, 0.0186, 0.0289], [0.0176, -0.0089, -0.0298], [0.0299, -0.0487, 0.0519], [0.089, 0.2044, -0.0352], [-0.015, -0.1451, 0.0324], [-0.0114, -0.0671, 0.0082], [-0.4141, 0.3095, -0.1533], [0.3877, -0.2601, 0.1428], [0.06, 0.1033, 0.0569], [-0.141, -0.0722, -0.0551], [0.0738, 0.175, -0.1007], [0.1487, -0.1614, 0.0263], [0.1901, -0.3083, -0.0966], [0.0321, -0.0088, -0.0098], [-0.0213, 0.0016, -0.0249], [-0.0481, 0.0014, -0.0074], [-0.0034, -0.036, -0.0971], [0.0023, 0.014, 0.0229], [-0.0663, -0.1477, 0.1015], [0.0057, -0.0172, -0.0052], [-0.0846, 0.1325, 0.0657], [-0.0153, 0.0118, -0.0028], [-0.0091, 0.0178, -0.0129], [-0.1719, 0.2229, 0.1149], [0.0127, 0.0588, -0.0138], [0.0014, 0.0098, -0.008]]}

COC[C@H]1N[C@@H]1B(O)O

Energy above the relaxed shape: 0.1858 hartree

{"atoms": ["C", "O", "C", "C", "N", "C", "B", "O", "O", "H", "H", "H", "H", "H", "H", "H", "H", "H", "H"],
 "positions": [[-1.246, 6.161, -0.15], [-0.361, 3.789, -0.311], [-0.425, 1.993, 1.675], [1.036, -0.624, 1.158], [0.263, -2.403, 2.715], [-0.812, -2.471, -0.055], [0.419, -4.336, -1.837], [2.504, -5.247, -1.326], [-0.816, -4.955, -4.241], [-3.011, 5.922, 0.859], [-0.982, 6.9, -1.536], [-0.139, 6.971, 1.438], [0.882, 2.919, 2.974], [-2.054, 1.935, 2.442], [2.889, -0.414, 0.369], [1.719, -3.661, 2.815], [-2.581, -1.853, -0.011], [3.434, -6.499, -2.643], [-2.241, -4.171, -4.471]],
 "forces": [[-0.0423, -0.149, 0.3642], [0.0306, -0.0934, -0.0646], [0.1686, 0.0361, -0.043], [-0.0495, 0.1173, -0.07], [-0.0141, -0.0706, 0.0363], [0.0881, -0.0172, 0.0375], [-0.1416, 0.0316, -0.0859], [0.1655, -0.1063, -0.018], [0.13, -0.0519, 0.0552], [-0.0258, 0.0223, -0.019], [0.0359, 0.163, -0.2937], [0.0022, 0.0189, -0.0088], [-0.0021, -0.0026, 0.022], [-0.1218, -0.0222, 0.052], [0.0091, -0.0005, 0.0014], [-0.0102, -0.0085, 0.0041], [-0.0728, 0.0212, -0.004], [-0.0438, 0.0529, 0.0499], [-0.106, 0.0588, -0.0156]]}

O=C(O)C[C@H](O)[C@@H](O)c1ccc([N+](=O)[O-])cc1

Energy above the relaxed shape: 0.2722 hartree

{"atoms": ["O", "C", "O", "C", "C", "O", "C", "O", "C", "C", "C", "C", "N", "O", "O", "C", "C", "H", "H", "H", "H", "H", "H", "H", "H", "H", "H", "H"],
 "positions": [[3.237, -2.423, -6.668], [4.322, -1.416, -4.901], [6.49, -1.618, -4.348], [2.465, 0.264, -2.908], [-0.149, 0.232, -3.465], [-0.513, 1.172, -6.201], [-1.53, 2.059, -2.027], [-4.357, 2.017, -2.796], [-1.527, 0.933, 0.546], [-3.068, -0.785, 1.717], [-2.776, -1.933, 4.228], [-1.413, -0.283, 5.765], [-1.406, -1.608, 8.401], [0.386, -0.536, 9.611], [-2.383, -3.373, 8.859], [0.333, 1.6, 5.224], [0.058, 2.253, 2.487], [7.33, -2.826, -5.22], [3.198, 2.077, -3.112], [3.09, -0.372, -0.986], [-0.894, -1.548, -3.536], [0.057, -0.206, -7.286], [-0.964, 3.647, -2.159], [-4.297, 2.25, -4.485], [-4.157, -1.785, 0.46], [-4.062, -3.343, 4.89], [1.376, 2.144, 6.36], [1.269, 3.645, 1.936]],
 "forces": [[0.0125, -0.0045, -0.0027], [-0.2274, 0.0273, -0.0188], [0.1298, 0.0407, 0.0913], [0.1146, -0.0494, 0.0019], [-0.0104, 0.0257, -0.1106], [0.0066, -0.014, 0.0238], [-0.1649, -0.2207, 0.0363], [0.0484, -0.0062, 0.082], [0.0355, 0.0727, 0.1179], [0.0156, -0.0531, 0.0089], [-0.0028, 0.0974, -0.0604], [-0.0174, -0.0767, 0.0353], [0.1759, 0.2241, -0.0542], [-0.0269, -0.0197, 0.017], [-0.1133, -0.1764, 0.0521], [-0.2265, -0.1079, -0.2769], [-0.0143, -0.0512, 0.0398], [0.0348, -0.0487, -0.0437], [0.0125, 0.0378, -0.0014], [-0.013, 0.0026, -0.015], [-0.0257, -0.0462, 0.0103], [0.0003, 0.0086, 0.01], [0.0774, 0.2106, -0.0127], [0.0023, 0.0088, -0.075], [-0.0369, -0.0227, -0.0255], [0.0015, -0.0053, 0.0026], [0.1807, 0.1072, 0.1892], [0.0312, 0.0392, -0.0212]]}

CC(C)N[C@H](CCO)C(=O)O

Energy above the relaxed shape: 0.0416 hartree

{"atoms": ["C", "C", "C", "N", "C", "C", "C", "O", "C", "O", "O", "H", "H", "H", "H", "H", "H", "H", "H", "H", "H", "H", "H", "H", "H", "H"],
 "positions": [[-1.109, -4.39, 0.524], [-1.561, -1.915, 1.702], [-3.689, -1.707, 3.453], [-1.03, 0.373, 0.38], [1.251, 0.514, -1.152], [2.006, 3.267, -1.67], [2.505, 4.731, 0.754], [0.279, 5.212, 2.14], [0.938, -0.801, -3.678], [-1.051, -1.103, -4.74], [3.165, -1.511, -4.681], [0.676, -4.606, -0.485], [-2.641, -4.521, -0.847], [-1.268, -5.971, 1.836], [0.344, -1.817, 3.287], [-3.887, -3.305, 4.735], [-5.306, -1.719, 2.172], [-3.745, 0.033, 4.549], [-2.544, 0.462, -0.8], [2.794, -0.399, -0.13], [0.498, 4.199, -2.727], [3.703, 3.277, -2.843], [3.883, 3.693, 1.904], [3.336, 6.559, 0.299], [-0.665, 3.64, 2.077], [2.798, -2.217, -6.324]],
 "forces": [[-0.0215, -0.0168, -0.0281], [0.1424, 0.0059, 0.1077], [-0.0376, 0.0017, -0.0082], [-0.0286, 0.0088, -0.0247], [0.0009, -0.0054, 0.0006], [-0.0015, 0.0005, 0.0012], [0.0003, 0.0005, 0.0], [-0.0009, -0.0015, -0.0004], [0.0002, -0.0001, -0.0009], [-0.0001, -0.0004, 0.0003], [-0.0001, 0.0002, 0.0005], [-0.001, 0.0053, 0.0021], [-0.0004, -0.0146, -0.0093], [-0.0012, 0.0051, 0.0019], [-0.0427, -0.0054, -0.0341], [0.0035, -0.0006, -0.0035], [-0.0158, 0.0011, 0.0075], [0.0043, -0.0005, -0.0038], [0.0004, 0.0162, -0.0109], [-0.0008, -0.0004, 0.0011], [-0.0001, 0.0001, -0.0001], [-0.0002, -0.0007, 0.0002], [0.0001, -0.0001, 0.0001], [-0.0001, -0.0002, -0.0002], [0.0006, 0.0012, 0.0011], [0.0, 0.0001, 0.0]]}

C=CC/C=C\CC(=O)N=[N+]=[N-]

Energy above the relaxed shape: 0.0141 hartree

{"atoms": ["C", "C", "C", "C", "C", "C", "C", "O", "N", "N", "N", "H", "H", "H", "H", "H", "H", "H", "H", "H"],
 "positions": [[2.18, -1.655, 5.737], [1.059, -1.101, 3.554], [1.897, -2.097, 1.032], [2.801, 0.012, -0.636], [1.702, 0.882, -2.735], [-0.7, -0.098, -3.901], [-2.849, 1.666, -3.287], [-3.667, 3.284, -4.663], [-3.778, 1.222, -0.792], [-5.494, 2.741, -0.214], [-7.044, 4.026, 0.456], [3.601, -2.756, 5.802], [1.513, -0.88, 7.503], [-0.554, 0.164, 3.52], [0.334, -3.105, 0.146], [3.428, -3.449, 1.319], [4.513, 0.948, -0.007], [2.554, 2.475, -3.697], [-0.531, -0.157, -5.949], [-1.161, -1.972, -3.2]],
 "forces": [[-0.0985, 0.0765, -0.0039], [-0.0034, 0.0025, 0.0006], [0.0004, -0.0001, 0.0001], [-0.0002, 0.0, -0.0004], [0.0002, -0.0002, 0.0006], [0.0002, 0.0002, -0.0007], [-0.0004, 0.0004, -0.0006], [0.0004, -0.0005, 0.0005], [-0.0001, 0.0, 0.0001], [-0.0001, 0.0001, 0.0001], [0.0001, -0.0002, -0.0001], [0.1025, -0.0795, 0.0047], [-0.0016, 0.0012, -0.0007], [0.0004, -0.0003, -0.0006], [0.0001, 0.0001, 0.0001], [0.0002, -0.0001, -0.0002], [0.0, 0.0, 0.0], [0.0, 0.0001, 0.0], [-0.0001, 0.0001, 0.0005], [-0.0001, -0.0003, 0.0001]]}